## Bonds broken and formed (calculated, gas phase, 298.15 K, bond dissociation enthalpies in kJ/mol, ±2 kJ/mol)

NCC(Cl)CCCO + O → OO + CCCC(Cl)CN; broken O-C in NCC(Cl)CCCO 398.6, O-H in O 496.4; formed O-O in OO 209.5, C-H in CCCC(Cl)CN 425.2; ΔH 895.0 - 634.7 = 260.3 kJ/mol